Relaxed molecules: calculated positions (Å); atoms in the order of the SMILES, hydrogens last

# CC[C@H](C=O)/C=C/[S@](C)=O

22
CC[C@H](C=O)/C=C/[S@](C)=O
C -0.357 2.868 -0.467
C -1.200 2.014 0.468
C -1.178 0.541 0.081
C -2.143 -0.285 0.915
O -2.821 0.154 1.807
C 0.187 -0.069 0.218
C 0.781 -0.818 -0.708
S 2.419 -1.435 -0.408
C 1.974 -3.178 -0.470
O 2.752 -1.126 1.001
H -0.400 3.917 -0.178
H 0.687 2.558 -0.455
H -0.716 2.790 -1.494
H -0.844 2.109 1.496
H -2.234 2.355 0.473
H -1.506 0.416 -0.958
H -2.183 -1.357 0.646
H 0.718 0.093 1.153
H 0.361 -1.022 -1.686
H 1.242 -3.371 0.311
H 1.576 -3.414 -1.455
H 2.886 -3.741 -0.291

# C=C[C@H](C)CC

18
C=C[C@H](C)CC
C -0.990 -0.166 2.126
C -0.495 0.514 1.093
C 0.558 0.010 0.153
C 1.799 0.897 0.229
C 0.031 -0.047 -1.284
C -1.127 -1.017 -1.467
H -1.743 0.260 2.773
H -0.648 -1.168 2.351
H -0.861 1.518 0.896
H 0.829 -1.005 0.459
H 2.208 0.916 1.238
H 2.572 0.541 -0.453
H 1.551 1.922 -0.051
H -0.274 0.960 -1.585
H 0.855 -0.330 -1.942
H -1.458 -1.043 -2.504
H -0.832 -2.027 -1.183
H -1.977 -0.735 -0.847

# [N-]=[N+]=CCCC(=O)O

14
[N-]=[N+]=CCCC(=O)O
N -0.860 2.685 -2.356
N -0.976 1.800 -1.644
C -1.100 0.783 -0.852
C -0.175 -0.389 -1.001
C 0.895 -0.458 0.084
C 0.300 -0.653 1.450
O -0.858 -0.887 1.685
O 1.231 -0.546 2.419
H -1.858 0.858 -0.094
H -0.761 -1.307 -0.980
H 0.312 -0.339 -1.974
H 1.577 -1.293 -0.091
H 1.504 0.446 0.102
H 0.772 -0.698 3.255

# [SiH3][C@H](Br)CC1CC1

18
[SiH3][C@H](Br)CC1CC1
Si -2.650 -0.836 -0.886
C -1.213 0.313 -0.499
Br -1.162 1.631 -1.958
C 0.131 -0.392 -0.379
C 1.259 0.509 0.039
C 2.425 -0.076 0.777
C 1.444 0.810 1.498
H -3.902 -0.071 -1.001
H -2.360 -1.545 -2.145
H -2.766 -1.820 0.214
H -1.408 0.910 0.391
H 0.019 -1.182 0.373
H 0.366 -0.886 -1.324
H 1.480 1.316 -0.648
H 3.409 0.316 0.574
H 2.394 -1.133 0.997
H 0.766 0.337 2.194
H 1.768 1.800 1.783

# C=C[C@H](S/C=C/C(F)(F)F)c1ccccc1

27
C=C[C@H](S/C=C/C(F)(F)F)c1ccccc1
C 1.695 2.065 0.449
C 0.499 1.480 0.511
C 0.298 0.008 0.344
S -0.646 -0.365 -1.187
C 0.399 0.342 -2.383
C 0.310 0.069 -3.685
C 1.175 0.747 -4.688
F 2.065 1.576 -4.132
F 1.865 -0.142 -5.418
F 0.451 1.469 -5.557
C -0.472 -0.607 1.486
C 0.137 -1.556 2.303
C -0.553 -2.114 3.374
C -1.863 -1.730 3.633
C -2.480 -0.785 2.818
C -1.789 -0.226 1.752
H 1.806 3.131 0.580
H 2.592 1.486 0.278
H -0.395 2.069 0.682
H 1.265 -0.487 0.258
H 1.116 1.068 -2.019
H -0.391 -0.644 -4.094
H 1.157 -1.857 2.102
H -0.068 -2.848 4.002
H -2.402 -2.164 4.463
H -3.500 -0.486 3.013
H -2.277 0.500 1.115

# Nc1ccc([C@H]2COC(=O)[C@H]2CCl)cc1

27
Nc1ccc([C@H]2COC(=O)[C@H]2CCl)cc1
N -2.683 0.298 -3.272
C -1.700 0.306 -2.283
C -1.985 0.776 -0.999
C -0.992 0.840 -0.032
C 0.317 0.439 -0.312
C 1.406 0.448 0.731
C 1.313 1.626 1.705
O 0.443 1.195 2.771
C 0.382 -0.155 2.801
O -0.303 -0.758 3.573
C 1.304 -0.718 1.730
C 0.820 -2.052 1.221
Cl 2.052 -2.788 0.153
C 0.592 -0.026 -1.597
C -0.393 -0.091 -2.571
H -2.521 -0.361 -4.015
H -3.624 0.235 -2.923
H -2.990 1.096 -0.758
H -1.253 1.206 0.953
H 2.373 0.441 0.232
H 0.871 2.515 1.264
H 2.285 1.870 2.135
H 2.277 -0.854 2.213
H -0.089 -1.951 0.635
H 0.653 -2.736 2.045
H 1.596 -0.350 -1.839
H -0.149 -0.448 -3.563

# CC#Cc1cc(CO)[nH]n1

18
CC#Cc1cc(CO)[nH]n1
C 0.261 0.083 4.457
C 0.177 -0.084 3.011
C 0.117 -0.238 1.816
C 0.033 -0.367 0.400
C -0.359 0.626 -0.530
C -0.269 0.014 -1.758
C -0.558 0.486 -3.143
O 0.435 0.069 -4.069
N 0.150 -1.250 -1.514
N 0.352 -1.509 -0.213
H 1.269 -0.123 4.810
H 0.002 1.101 4.741
H -0.422 -0.596 4.965
H -0.659 1.637 -0.321
H -0.675 1.570 -3.133
H -1.488 0.054 -3.509
H 1.265 0.479 -3.817
H 0.369 -1.951 -2.198

# CC#C/N=C/C=C/CCl

17
CC#C/N=C/C=C/CCl
C -3.855 -2.561 0.433
C -2.672 -1.723 0.603
C -1.691 -1.028 0.733
N -0.628 -0.247 1.000
C 0.156 0.075 0.032
C 1.307 0.918 0.279
C 2.157 1.262 -0.699
C 3.355 2.110 -0.474
Cl 3.254 3.602 -1.465
H -4.014 -2.814 -0.613
H -4.741 -2.046 0.798
H -3.752 -3.486 0.997
H -0.019 -0.268 -0.989
H 1.451 1.259 1.297
H 1.986 0.917 -1.713
H 4.268 1.609 -0.783
H 3.439 2.418 0.563